Isomers (computed, isolated molecules, 298.15 K, ±1.9 kJ/mol)

**C10H10ClNO**

isomer                            relative enthalpy (kJ/mol)
CN(C)c1cc2ccc(Cl)cc2o1            70
C=C[C@@H](OC=N)c1ccc(Cl)cc1       119
N#Cc1ccc([C@@H](Cl)CCO)cc1        43
C=CC/C(=N\O)c1ccc(Cl)cc1          216
Cc1ccc([C@@H]2C(=O)N[C@H]2Cl)cc1  28
N#Cc1ccc(C[C@@H](O)CCl)cc1        29
NC(=O)c1cc(Cl)ccc1C1CC1           43
C=Cc1cccc(NC(=O)CCl)c1            23
C=Cc1ccc(C(N)=O)c(Cl)c1C          10
C=C(Cl)CO/C=C\c1ccncc1            178
O=C1[C@H](Cl)CC[C@@H]1c1ccncc1    37
NC(=O)c1cccc(/C=C/CCl)c1          0

**C12H16F3N5O2**

isomer                                                relative enthalpy (kJ/mol)
CN(C(=O)N[C@@H]1OC[C@@H](CN)[C@H]1C(F)(F)F)c1cnccn1   11
CN(C(=O)N[C@@H]1OC[C@H](CN)[C@@H]1C(F)(F)F)c1cnccn1   20
CN(C(=O)N[C@@H]1OC[C@@H](CN)[C@@H]1C(F)(F)F)c1cnccn1  12
CN(C(=O)N[C@@H]1OC[C@H](CN)[C@H]1C(F)(F)F)c1cnccn1    0